Conformers (computed, isolated molecules, atoms numbered as in the SMILES, hydrogens last, machine-learned potential, ±0.1 kcal/mol)

**C=C(Br)CO/C=C\c1ccc(Cl)cc1**

conformer: shape | ΔE (kcal/mol)
1: C1-C2-C4-O5 -3°; C2-C4-O5-C6 -81°; C4-O5-C6-C7 164°; C6-C7-C8-C9 4° | 0.00
2: C1-C2-C4-O5 -3°; C2-C4-O5-C6 -80°; C4-O5-C6-C7 170°; C6-C7-C8-C9 -178° | 0.02
3: C1-C2-C4-O5 -3°; C2-C4-O5-C6 -83°; C4-O5-C6-C7 160°; C6-C7-C8-C9 -175° | 0.04
4: C1-C2-C4-O5 124°; C2-C4-O5-C6 -68°; C4-O5-C6-C7 164°; C6-C7-C8-C9 -5° | 1.20
5: C1-C2-C4-O5 -123°; C2-C4-O5-C6 70°; C4-O5-C6-C7 -159°; C6-C7-C8-C9 -177° | 1.20

**C1C[C@H]2SCS[C@H]2N1**

conformer: shape; ΔE (kcal/mol)
1: differs in other angles; 0.00
2: differs in other angles; 0.37
3: differs in other angles; 1.86

**C[C@H](CC(N)=O)OC(=O)Cc1ccc(N)cc1**

conformer: shape | ΔE (kcal/mol)
1: C1-C2-C3-C4 -51°; C2-C3-C4-N5 -67°; C3-C4-N5-H24 15°; C1-C2-O7-C8 -76°; C2-O7-C8-O9 -4° | 0.00
2: C1-C2-C3-C4 176°; C2-C3-C4-N5 -20°; C3-C4-N5-H24 177°; C1-C2-O7-C8 -120°; C2-O7-C8-O9 -10°; hydrogen bond N5-H···O9 2.04 Å | 1.21
3: C1-C2-C3-C4 97°; C2-C3-C4-N5 76°; C3-C4-N5-H24 -9°; C1-C2-O7-C8 -163°; C2-O7-C8-O9 -1°; hydrogen bond N5-H···O9 2.17 Å | 1.59
4: C1-C2-C3-C4 71°; C2-C3-C4-N5 -173°; C3-C4-N5-H24 -13°; C1-C2-O7-C8 -159°; C2-O7-C8-O9 -5° | 2.64

**N#C[C@H](Cc1ccccc1)c1ccc(Cl)cc1**

1: C2-C3-C4-C5 175°; C3-C4-C5-C6 -81°; C2-C3-C11-C12 39° | 0.00
2: C2-C3-C4-C5 -66°; C3-C4-C5-C6 -92°; C2-C3-C11-C12 -151° | 0.04
3: C2-C3-C4-C5 62°; C3-C4-C5-C6 86°; C2-C3-C11-C12 32° | 0.86

**C=C[C@H](OC(=O)CC(F)(F)F)B(O)O**

1: C1-C2-C3-O4 -135°; C2-C3-O4-C5 -78°; C3-O4-C5-O6 -1°; O4-C5-C7-C8 -82°; C5-C7-C8-F9 -56° | 0.00
2: C1-C2-C3-O4 -119°; C2-C3-O4-C5 157°; C3-O4-C5-O6 7°; O4-C5-C7-C8 42°; C5-C7-C8-F9 49°; hydrogen bond O13-H···O6 1.92 Å | 0.34
3: C1-C2-C3-O4 15°; C2-C3-O4-C5 159°; C3-O4-C5-O6 3°; O4-C5-C7-C8 -50°; C5-C7-C8-F9 -168°; hydrogen bond O13-H···O6 2.02 Å | 1.67
4: C1-C2-C3-O4 -111°; C2-C3-O4-C5 -73°; C3-O4-C5-O6 -6°; O4-C5-C7-C8 -80°; C5-C7-C8-F9 66° | 2.24

**C#CC[C@H](OC(C)=O)[Si](C)(C)C**

1: C2-C3-C4-O5 -166°; C3-C4-O5-C6 -73°; C4-O5-C6-C7 -178°; C3-C4-Si9-C10 -98° | 0.00
2: C2-C3-C4-O5 63°; C3-C4-O5-C6 79°; C4-O5-C6-C7 -179°; C3-C4-Si9-C10 -162° | 0.13
3: C2-C3-C4-O5 -63°; C3-C4-O5-C6 136°; C4-O5-C6-C7 -177°; C3-C4-Si9-C10 172° | 0.31
4: C2-C3-C4-O5 -54°; C3-C4-O5-C6 -72°; C4-O5-C6-C7 177°; C3-C4-Si9-C10 25° | 0.58
5: C2-C3-C4-O5 64°; C3-C4-O5-C6 129°; C4-O5-C6-C7 -179°; C3-C4-Si9-C10 73° | 1.15